# Isomers (computed, gas phase, 298.15 K)

## C15H19N3O2 (±0.9 kcal/mol)

isomer	enthalpy above the lowest of these (kcal/mol)
c1cc(/N=N/[C@]23CCO[C@H]2O[C@H]2CCC[C@@H]2C3)ccn1	29.8
CCc1c(C(=O)C[C@H]2CCCCN2)ccc2onnc12	21.9
CCO[C@H]1C[C@@H](C)C[C@@H]1Oc1ccc2nncnc2c1	21.6
C#C[C@]1(C(C)(C)C)Nc2nccnc2CC[C@H]1C(=O)O	15.7
C=Cc1cncc(NC(=O)N[C@H]2COC[C@H]3CC[C@H]32)c1	13.7
CC(=O)NCCOc1ccc2c(C)cccc2c1NN	0.0

## C16H9FN4O2S (±1 kcal/mol)

isomer	enthalpy above the lowest of these (kcal/mol)
O=S(=O)(c1ccc2nccnc2c1)c1cccc2nc(F)cnc12	25.5
O=C(Nc1cnc2cnccc2c1)c1cc(O)c2c(F)nsc2c1	0.0

## C15H15NO2 (±0.3 kcal/mol)

isomer	enthalpy above the lowest of these (kcal/mol)
COC(=O)[C@H]1CCC=C[C@H]1c1ccc(C#N)cc1	1.2
COC(=O)[C@H]1CCC=C[C@@H]1c1ccc(C#N)cc1	0.0

## C15H12N2O4 (±0.9 kcal/mol)

isomer	enthalpy above the lowest of these (kcal/mol)
CC(=O)c1cc(C(=O)C(=O)Oc2ccccc2C)cnn1	72.7
Nc1ncoc1OCOC(=O)c1ccc2ccccc2c1	47.9
COC(=O)c1c(C=O)cccc1C(=O)Nc1cccnc1	38.6
NC(=O)c1ccccc1C(=O)Nc1cccc(C(=O)O)c1	0.0

## C4H5ClF3NO (±0.5 kcal/mol)

isomer	enthalpy above the lowest of these (kcal/mol)
N=C(CC(F)(F)F)OCCl	10.5
O=CN(CCl)CC(F)(F)F	0.0

## C7H12O (±0.18 kcal/mol)

isomer	enthalpy above the lowest of these (kcal/mol)
C1CC[C@H]2OC[C@@H]2C1	9.3
C1CC[C@H]2OC[C@H]2C1	0.0

## C13H22BNO8S (±0.3 kcal/mol)

isomer	enthalpy above the lowest of these (kcal/mol)
C[C@]1(B(O)O)[C@@H](C(=O)OCO[C@H]2CCCSC2)O[C@@H](N)[C@H]1C(=O)O	4.5
C[C@]1(B(O)O)[C@H](C(=O)OCO[C@@H]2CCCSC2)O[C@H](N)[C@H]1C(=O)O	3.3
C[C@]1(B(O)O)[C@H](C(=O)OCO[C@H]2CCCSC2)O[C@@H](N)[C@H]1C(=O)O	3.0
C[C@]1(B(O)O)[C@H](C(=O)OCO[C@@H]2CCCSC2)O[C@@H](N)[C@H]1C(=O)O	0.0

## C18H27N3O2S (±0.3 kcal/mol)

isomer	enthalpy above the lowest of these (kcal/mol)
O=S(=O)(Nc1ccccn1)[C@H]1CCC[C@@H](/N=C\C2CCCCC2)C1	7.0
O=S(=O)(Nc1ccccn1)[C@H]1CCC[C@H](/N=C\C2CCCCC2)C1	5.2
O=S(=O)(Nc1ccccn1)[C@H]1CCC[C@H](/N=C/C2CCCCC2)C1	0.5
O=S(=O)(Nc1ccccn1)[C@H]1CCC[C@@H](/N=C/C2CCCCC2)C1	0.0